Enthalpies of homolysis, computed (gas phase, 298.15 K, ±2 kJ/mol)

**Cc1ccc(CO[SiH3])cc1**

bond	radicals formed	enthalpy of homolysis (kJ/mol)
C-O	[CH2]c1ccc(C)cc1 + [O][SiH3]	348.4
C-H	Cc1ccc([CH]O[SiH3])cc1 + hydrogen atom, [H]	350.1
C-H	[CH2]c1ccc(CO[SiH3])cc1 + hydrogen atom, [H]	374.2
Si-H	Cc1ccc(CO[SiH2])cc1 + hydrogen atom, [H]	387.9
C-C	Cc1cc[c]cc1 + [CH2]O[SiH3]	418.7
C-C	methyl radical, [CH3] + [SiH3]OCc1cc[c]cc1	432.9
O-Si	Cc1ccc(C[O])cc1 + [SiH3]	468.9
C-H	Cc1[c]cc(CO[SiH3])cc1 + hydrogen atom, [H]	471.2
C-H	Cc1c[c]c(CO[SiH3])cc1 + hydrogen atom, [H]	471.4

**Cc1ccc([SiH2]OCC=O)cc1**

bond	radicals formed	enthalpy of homolysis (kJ/mol)
C-C	[CH2]O[SiH2]c1ccc(C)cc1 + formyl radical, [CH]=O	336.6
C-H	Cc1ccc([SiH2]O[CH]C=O)cc1 + hydrogen atom, [H]	336.8
C-O	Cc1ccc([SiH2][O])cc1 + [CH2]C=O	370.2
C-H	Cc1ccc([SiH2]OC[C]=O)cc1 + hydrogen atom, [H]	375.4
C-H	[CH2]c1ccc([SiH2]OCC=O)cc1 + hydrogen atom, [H]	379.7
Si-H	Cc1ccc([SiH]OCC=O)cc1 + hydrogen atom, [H]	391.6
C-Si	Cc1cc[c]cc1 + O=CCO[SiH2]	429.8
C-C	methyl radical, [CH3] + O=CCO[SiH2]c1cc[c]cc1	431.5
C-H	Cc1c[c]c([SiH2]OCC=O)cc1 + hydrogen atom, [H]	464.5
C-H	Cc1[c]cc([SiH2]OCC=O)cc1 + hydrogen atom, [H]	469.4
O-Si	Cc1ccc([SiH2])cc1 + [O]CC=O	481.7